Calculated vibrations (gas phase, harmonic)

CCOB(O)[C@H]1C[C@H]1C#C[C@H]1CCNCO[C@H]1C(C)=O, C14H22BNO4

Frequencies (harmonic, cm-1): 17, 32, 41, 45, 50, 76, 79, 103, 105, 120, 163, 173, 179, 199, 207, 237, 249, 284, 302, 308, 321, 341, 393, 433, 446, 464, 493, 508, 521, 526, 565, 598, 628, 655, 694, 703, 730, 740, 748, 817, 822, 846, 862, 877, 886, 898, 933, 949, 953, 992, 1002, 1016, 1038, 1058, 1073, 1074, 1092, 1095, 1112, 1129, 1132, 1137, 1175, 1188, 1198, 1201, 1228, 1244, 1254, 1263, 1270, 1297, 1318, 1331, 1339, 1367, 1380, 1382, 1388, 1396, 1397, 1407, 1412, 1421, 1446, 1458, 1465, 1472, 1474, 1491, 1495, 1497, 1504, 1509, 1513, 1529, 1773, 2304, 2931, 2967, 2987, 3042, 3045, 3052, 3055, 3057, 3087, 3100, 3104, 3121, 3125, 3134, 3135, 3141, 3164, 3170, 3175, 3236, 3573, 3720
Zero-point energy: 223.3 kcal/mol
Entropy at 298.15 K (vibrations below 60 cm^-1 counted as 60): 631.4 J/(mol K)
Rotational constants (GHz): 0.461, 0.218, 0.210

CCOB(O)[C@H]1C[C@H]1C#C[C@@H]1CCNCO[C@H]1C(C)=O, C14H22BNO4

Frequencies (harmonic, cm-1): 16, 25, 38, 48, 63, 68, 89, 92, 101, 109, 135, 151, 179, 216, 227, 244, 246, 286, 299, 312, 317, 352, 375, 434, 448, 455, 474, 492, 508, 532, 554, 574, 587, 616, 634, 697, 728, 742, 751, 808, 816, 846, 855, 880, 889, 921, 943, 956, 975, 988, 1000, 1026, 1037, 1065, 1075, 1086, 1097, 1099, 1110, 1127, 1132, 1145, 1177, 1185, 1194, 1200, 1208, 1227, 1237, 1264, 1279, 1308, 1318, 1329, 1339, 1365, 1375, 1377, 1381, 1388, 1398, 1405, 1408, 1419, 1449, 1464, 1465, 1478, 1480, 1492, 1494, 1502, 1507, 1508, 1523, 1532, 1767, 2303, 2933, 2943, 3035, 3042, 3050, 3053, 3056, 3060, 3086, 3097, 3103, 3107, 3120, 3122, 3133, 3140, 3167, 3168, 3179, 3235, 3561, 3812
Zero-point energy: 223.1 kcal/mol
Entropy at 298.15 K (vibrations below 60 cm^-1 counted as 60): 636.3 J/(mol K)
Rotational constants (GHz): 0.505, 0.216, 0.178

CC(=O)N[C@H]1CC[C@@H](Br)NCO1, C7H13BrN2O2

Frequencies (harmonic, cm-1): 40, 57, 68, 109, 146, 159, 206, 240, 280, 333, 350, 371, 397, 404, 495, 510, 541, 586, 617, 636, 660, 723, 814, 849, 879, 954, 976, 997, 1025, 1059, 1064, 1094, 1114, 1146, 1149, 1198, 1226, 1259, 1286, 1322, 1335, 1346, 1378, 1395, 1413, 1414, 1420, 1432, 1474, 1485, 1487, 1494, 1496, 1510, 1517, 1767, 3034, 3048, 3054, 3059, 3087, 3102, 3107, 3129, 3137, 3137, 3177, 3602, 3603
Zero-point energy: 131.5 kcal/mol
Entropy at 298.15 K (vibrations below 60 cm^-1 counted as 60): 470.4 J/(mol K)
Rotational constants (GHz): 1.529, 0.308, 0.294

C[S@](=O)C1=C[C@H]([N+](=O)[O-])C1, C5H7NO3S

Frequencies (harmonic, cm-1): 23, 52, 66, 130, 186, 226, 270, 289, 347, 359, 430, 479, 560, 676, 689, 734, 838, 878, 906, 947, 970, 975, 987, 1038, 1122, 1135, 1156, 1206, 1222, 1278, 1308, 1331, 1398, 1453, 1471, 1472, 1615, 1631, 3044, 3082, 3145, 3151, 3152, 3164, 3248
Zero-point energy: 77.0 kcal/mol
Entropy at 298.15 K (vibrations below 60 cm^-1 counted as 60): 424.3 J/(mol K)
Rotational constants (GHz): 2.923, 0.595, 0.570

C[S@](=O)C1=C[C@@H]([N+](=O)[O-])C1, C5H7NO3S

Frequencies (harmonic, cm-1): 10, 61, 62, 131, 165, 228, 265, 307, 342, 361, 429, 477, 555, 681, 689, 730, 836, 878, 908, 944, 968, 974, 993, 1038, 1123, 1136, 1155, 1208, 1221, 1280, 1310, 1329, 1397, 1453, 1472, 1474, 1615, 1631, 3044, 3078, 3144, 3151, 3153, 3163, 3248
Zero-point energy: 76.9 kcal/mol
Entropy at 298.15 K (vibrations below 60 cm^-1 counted as 60): 425.3 J/(mol K)
Rotational constants (GHz): 3.271, 0.560, 0.532

N#C[C@H](OC(F)F)n1nnnc1O, C4H3F2N5O2

Frequencies (harmonic, cm-1): 28, 49, 72, 98, 128, 169, 206, 282, 302, 365, 391, 431, 509, 540, 566, 575, 709, 716, 736, 770, 846, 965, 989, 1045, 1098, 1112, 1134, 1149, 1197, 1217, 1312, 1352, 1380, 1387, 1415, 1429, 1566, 1643, 2314, 3096, 3186, 3805
Zero-point energy: 60.4 kcal/mol
Entropy at 298.15 K (vibrations below 60 cm^-1 counted as 60): 446.6 J/(mol K)
Rotational constants (GHz): 1.045, 0.751, 0.545